Computed reaction enthalpies from bond strengths (isolated molecules, 298.15 K, bond dissociation enthalpies in kcal/mol, machine-learned potential, ±0.5 kcal/mol)

CC(CC(N)=O)C[N+](=O)[O-] + OO -> NC(=O)CO + CC(O)C[N+](=O)[O-]: ΔH -51.7 kcal/mol
  broken: C-C in CC(CC(N)=O)C[N+](=O)[O-] 86.7, O-O in OO 50.1
  formed: C-O in NC(=O)CO 92.2, C-O in CC(O)C[N+](=O)[O-] 96.3